# Conformers (computed, gas phase, atoms numbered as in the SMILES, hydrogens last, machine-learned potential, ±0.4 kJ/mol)

## C[C@H](Cc1nnno1)[C@@H]1CCCN[C@@H](S(N)(=O)=O)C1

conformer: shape | energy above the lowest (kJ/mol)
- 1: C1-C2-C3-C4 -70°; C2-C3-C4-N5 -103°; C1-C2-C9-C10 -50°; N13-C14-S15-N16 -167°; C14-S15-N16-H35 -113° | 0.0
- 2: C1-C2-C3-C4 -61°; C2-C3-C4-N5 -86°; C1-C2-C9-C10 -50°; N13-C14-S15-N16 71°; C14-S15-N16-H35 113° | 2.7
- 3: C1-C2-C3-C4 -177°; C2-C3-C4-N5 104°; C1-C2-C9-C10 60°; N13-C14-S15-N16 -47°; C14-S15-N16-H35 -124° | 4.6
- 4: C1-C2-C3-C4 173°; C2-C3-C4-N5 -12°; C1-C2-C9-C10 67°; N13-C14-S15-N16 56°; C14-S15-N16-H35 -131°; hydrogen bond N16-H···N5 2.20 Å | 5.2
- 5: C1-C2-C3-C4 57°; C2-C3-C4-N5 71°; C1-C2-C9-C10 -59°; N13-C14-S15-N16 -54°; C14-S15-N16-H35 125° | 11.6

## C[C@H](Cc1nnon1)c1cnsc1[N+](=O)[O-]

- 1: C1-C2-C3-C4 -69°; C2-C3-C4-N5 84°; C1-C2-C9-C10 23°; S12-C13-N14-O15 177° | 0.0
- 2: C1-C2-C3-C4 178°; C2-C3-C4-N5 -57°; C1-C2-C9-C10 95°; S12-C13-N14-O15 6° | 1.2
- 3: C1-C2-C3-C4 59°; C2-C3-C4-N5 58°; C1-C2-C9-C10 23°; S12-C13-N14-O15 175° | 2.1
- 4: C1-C2-C3-C4 66°; C2-C3-C4-N5 62°; C1-C2-C9-C10 97°; S12-C13-N14-O15 -176° | 4.0

## C[C@H](Cc1onnc1OC(F)(F)F)c1cccc(C(=O)O)c1

- 1: C1-C2-C3-C4 176°; C2-C3-C4-O5 -73°; N7-C8-O9-C10 51°; C8-O9-C10-F11 -82°; C1-C2-C14-C15 -121° | 0.0
- 2: C1-C2-C3-C4 176°; C2-C3-C4-O5 -72°; N7-C8-O9-C10 53°; C8-O9-C10-F11 159°; C1-C2-C14-C15 -121° | 0.8
- 3: C1-C2-C3-C4 -65°; C2-C3-C4-O5 94°; N7-C8-O9-C10 94°; C8-O9-C10-F11 -60°; C1-C2-C14-C15 22° | 1.5
- 4: C1-C2-C3-C4 173°; C2-C3-C4-O5 -93°; N7-C8-O9-C10 -95°; C8-O9-C10-F11 179°; C1-C2-C14-C15 53° | 1.8
- 5: C1-C2-C3-C4 -68°; C2-C3-C4-O5 -88°; N7-C8-O9-C10 -90°; C8-O9-C10-F11 -62°; C1-C2-C14-C15 -159° | 6.5